Conformers (calculated, gas phase, atoms numbered as in the SMILES, hydrogens last, ±0.4 kJ/mol)

**C=C(C)[C@@H](O)C(=O)Cc1ccc(C(F)(F)F)cc1**

conformer: shape | relative energy (kJ/mol)
- 1: C1-C2-C4-O5 123°; C2-C4-O5-H25 125°; C2-C4-C6-O7 -123°; C4-C6-C8-C9 67°; C6-C8-C9-C10 -116°; hydrogen bond O5-H···O7 1.98 Å | 0.00
- 2: C1-C2-C4-O5 124°; C2-C4-O5-H25 123°; C2-C4-C6-O7 -123°; C4-C6-C8-C9 64°; C6-C8-C9-C10 63°; hydrogen bond O5-H···O7 1.98 Å | 0.10
- 3: C1-C2-C4-O5 126°; C2-C4-O5-H25 126°; C2-C4-C6-O7 -124°; C4-C6-C8-C9 155°; C6-C8-C9-C10 70°; hydrogen bond O5-H···O7 1.99 Å | 3.34
- 4: C1-C2-C4-O5 125°; C2-C4-O5-H25 122°; C2-C4-C6-O7 -120°; C4-C6-C8-C9 -171°; C6-C8-C9-C10 -69°; hydrogen bond O5-H···O7 1.98 Å | 3.90
- 5: C1-C2-C4-O5 -104°; C2-C4-O5-H25 104°; C2-C4-C6-O7 -109°; C4-C6-C8-C9 57°; C6-C8-C9-C10 71°; hydrogen bond O5-H···O7 2.06 Å | 10.60

**CN(C)C(=S)Cc1ccc(C(F)(F)F)cc1**

- 1: C1-N2-C4-S5 178°; N2-C4-C6-C7 70°; C4-C6-C7-C8 -141°; C9-C10-C11-F12 -14° | 0.00
- 2: C1-N2-C4-S5 -175°; N2-C4-C6-C7 -71°; C4-C6-C7-C8 -42°; C9-C10-C11-F12 150° | 0.09
- 3: C1-N2-C4-S5 -179°; N2-C4-C6-C7 74°; C4-C6-C7-C8 -146°; C9-C10-C11-F12 58° | 0.42